Deprotonation enthalpies (computed, gas phase, 298.15 K, ±0.5 kcal/mol):

NCCNS(=O)(=O)CO:

ion formed,atom,deprotonation enthalpy (kcal/mol)
NCC[N-]S(=O)(=O)CO,N,339.1
NCCNS(=O)(=O)C[O-],O,346.8
NCCNS(=O)(=O)[CH-]O,C,372.3

NCCNS(=O)(=O)CS:

ion formed,atom,deprotonation enthalpy (kcal/mol)
NCCNS(=O)(=O)C[S-],S,332.4
NCC[N-]S(=O)(=O)CS,N,339.8
NCCNS(=O)(=O)[CH-]S,C,354.8

NCCS(=O)(=O)NCF:

ion formed,atom,deprotonation enthalpy (kcal/mol)
NCCS(=O)(=O)[N-]CF,N,334.9
NC[CH-]S(=O)(=O)NCF,C,362.1
[NH-]CCS(=O)(=O)NCF,N,384.6

NCCS(=O)(=O)NCN:

ion formed,atom,deprotonation enthalpy (kcal/mol)
NCCS(=O)(=O)[N-]CN,N,341.6
NC[CH-]S(=O)(=O)NCN,C,366.5

NCCS(=O)(=O)NCO:

ion formed,atom,deprotonation enthalpy (kcal/mol)
NCCS(=O)(=O)[N-]CO,N,338.7
NCCS(=O)(=O)NC[O-],O,351.9
NC[CH-]S(=O)(=O)NCO,C,356.7
[NH-]CCS(=O)(=O)NCO,N,382.0

NCCS(=O)(=O)NCS:

ion formed,atom,deprotonation enthalpy (kcal/mol)
NCCS(=O)(=O)NC[S-],S,331.4
NCCS(=O)(=O)[N-]CS,N,339.0
NC[CH-]S(=O)(=O)NCS,C,358.1